**Calculated enthalpies of isomers (isolated molecules, 298.15 K)**

C6H13ClS (±0.4 kcal/mol):

isomer,relative enthalpy (kcal/mol)
CSCCCCCCl,3.6
CC(C)CSCCCl,1.2
CC(C)CC[C@@H](S)Cl,0.0

C16H22 (±0.3 kcal/mol):

isomer,relative enthalpy (kcal/mol)
C=C[C@@H](CC)C[C@@H](C=C)c1ccc(C)cc1,1.1
C=C[C@@H](CC)C[C@H](C=C)c1ccc(C)cc1,0.0

C11H6ClF3O (±0.7 kcal/mol):

isomer,relative enthalpy (kcal/mol)
FC(F)(F)c1ccc(-c2ccc(Cl)o2)cc1,0.7
FC(F)(F)c1ccc(-c2ccc(Cl)cc2)o1,0.0

C9H12O (±0.2 kcal/mol):

isomer,relative enthalpy (kcal/mol)
CC[C@@H]1C[C@@H]1c1ccco1,0.0
CC[C@@H]1C[C@H]1c1ccco1,0.0